Vibrations of CCc1cccc2cc(F)[nH]c12, C10H10FN, calculated (gas phase, harmonic)

Harmonic vibrations (cm^-1): 64, 114, 136, 180, 214, 252, 281, 307, 369, 381, 465, 534, 547, 570, 609, 623, 645, 754, 756, 760, 789, 807, 876, 902, 955, 974, 1020, 1028, 1073, 1093, 1109, 1168, 1185, 1212, 1267, 1283, 1327, 1359, 1364, 1381, 1415, 1462, 1488, 1499, 1504, 1516, 1539, 1632, 1646, 1674, 3023, 3038, 3081, 3114, 3123, 3172, 3188, 3204, 3278, 3691
Zero-point energy: 111.5 kcal/mol
Entropy at 298.15 K (vibrations below 60 cm^-1 counted as 60): 415.7 J/(mol K)
Rotational constants (GHz): 1.344, 0.832, 0.536